# Enthalpies of isomers of C13H12O (calculated, gas phase, 298.15 K, ±0.2 kcal/mol)

isomer	ΔH relative to the lowest isomer listed (kcal/mol)
C#CC/C=C/c1cccc(C(C)=O)c1	0.0
C#CC/C=C\c1cccc(C(C)=O)c1	1.4